Conformers of C=CO[C@@H](/C=C\B(O)O)C(C)C (calculated, isolated molecules, atoms numbered as in the SMILES, hydrogens last, ±0.4 kJ/mol)

conformer: shape | energy above the lowest (kJ/mol)
- 1: C1-C2-O3-C4 2°; C2-O3-C4-C5 77°; O3-C4-C5-C6 -144°; C5-C6-B7-O8 14°; C6-B7-O8-H19 179° | 0.00
- 2: C1-C2-O3-C4 -172°; C2-O3-C4-C5 73°; O3-C4-C5-C6 -149°; C5-C6-B7-O8 172°; C6-B7-O8-H19 -1° | 4.97
- 3: C1-C2-O3-C4 -176°; C2-O3-C4-C5 73°; O3-C4-C5-C6 -151°; C5-C6-B7-O8 175°; C6-B7-O8-H19 179° | 16.59
- 4: C1-C2-O3-C4 163°; C2-O3-C4-C5 162°; O3-C4-C5-C6 -136°; C5-C6-B7-O8 177°; C6-B7-O8-H19 -180° | 19.36